# Enthalpies of homolysis (computed, gas phase, 298.15 K, machine-learned potential, ±0.03 eV)

## CNC(N)c1ncon1

{"bond": "C-H", "radicals_formed": "CNC(N)c1n[c]on1 + [H] (hydrogen atom)", "enthalpy_of_homolysis_ev": 5.115}
{"bond": "C-C", "radicals_formed": "CN[CH]N + [c]1ncon1", "enthalpy_of_homolysis_ev": 4.516}
{"bond": "N-H", "radicals_formed": "CNC([NH])c1ncon1 + [H] (hydrogen atom)", "enthalpy_of_homolysis_ev": 4.446}
{"bond": "N-H", "radicals_formed": "C[N]C(N)c1ncon1 + [H] (hydrogen atom)", "enthalpy_of_homolysis_ev": 4.227}
{"bond": "C-H", "radicals_formed": "[CH2]NC(N)c1ncon1 + [H] (hydrogen atom)", "enthalpy_of_homolysis_ev": 4.028}
{"bond": "C-N", "radicals_formed": "[CH3] (methyl radical) + [NH]C(N)c1ncon1", "enthalpy_of_homolysis_ev": 3.668}
{"bond": "C-H", "radicals_formed": "CN[C](N)c1ncon1 + [H] (hydrogen atom)", "enthalpy_of_homolysis_ev": 3.316}
{"bond": "C-N", "radicals_formed": "CN[CH]c1ncon1 + [NH2] (amino radical)", "enthalpy_of_homolysis_ev": 3.010}
{"bond": "C-N", "radicals_formed": "C[NH] + N[CH]c1ncon1", "enthalpy_of_homolysis_ev": 2.900}

## CNC(NC1CSc2ccsc2C1)c1ccccc1N(C)C

{"bond": "C-H", "radicals_formed": "CNC(NC1CSc2c[c]sc2C1)c1ccccc1N(C)C + [H] (hydrogen atom)", "enthalpy_of_homolysis_ev": 5.097}
{"bond": "C-H", "radicals_formed": "CNC(NC1CSc2[c]csc2C1)c1ccccc1N(C)C + [H] (hydrogen atom)", "enthalpy_of_homolysis_ev": 4.996}
{"bond": "C-H", "radicals_formed": "CNC(NC1CSc2ccsc2C1)c1c[c]ccc1N(C)C + [H] (hydrogen atom)", "enthalpy_of_homolysis_ev": 4.888}
{"bond": "C-H", "radicals_formed": "CNC(NC1CSc2ccsc2C1)c1[c]cccc1N(C)C + [H] (hydrogen atom)", "enthalpy_of_homolysis_ev": 4.866}
{"bond": "C-H", "radicals_formed": "CNC(NC1CSc2ccsc2C1)c1cc[c]cc1N(C)C + [H] (hydrogen atom)", "enthalpy_of_homolysis_ev": 4.865}
{"bond": "C-H", "radicals_formed": "CNC(NC1CSc2ccsc2C1)c1ccc[c]c1N(C)C + [H] (hydrogen atom)", "enthalpy_of_homolysis_ev": 4.844}
{"bond": "N-H", "radicals_formed": "CNC([N]C1CSc2ccsc2C1)c1ccccc1N(C)C + [H] (hydrogen atom)", "enthalpy_of_homolysis_ev": 4.133}
{"bond": "N-H", "radicals_formed": "C[N]C(NC1CSc2ccsc2C1)c1ccccc1N(C)C + [H] (hydrogen atom)", "enthalpy_of_homolysis_ev": 4.121}
{"bond": "C-H", "radicals_formed": "CNC(NC1[CH]Sc2ccsc2C1)c1ccccc1N(C)C + [H] (hydrogen atom)", "enthalpy_of_homolysis_ev": 4.069}
{"bond": "C-C", "radicals_formed": "CN[CH]NC1CSc2ccsc2C1 + CN(C)c1[c]cccc1", "enthalpy_of_homolysis_ev": 4.062}
{"bond": "C-H", "radicals_formed": "[CH2]NC(NC1CSc2ccsc2C1)c1ccccc1N(C)C + [H] (hydrogen atom)", "enthalpy_of_homolysis_ev": 4.040}
{"bond": "C-H", "radicals_formed": "CNC(N[C]1CSc2ccsc2C1)c1ccccc1N(C)C + [H] (hydrogen atom)", "enthalpy_of_homolysis_ev": 4.020}
{"bond": "C-N", "radicals_formed": "CNC(NC1CSc2ccsc2C1)c1[c]cccc1 + C[N]C", "enthalpy_of_homolysis_ev": 4.010}
{"bond": "C-H", "radicals_formed": "[CH2]N(C)c1ccccc1C(NC)NC1CSc2ccsc2C1 + [H] (hydrogen atom)", "enthalpy_of_homolysis_ev": 3.973}
{"bond": "C-N", "radicals_formed": "CNC([NH])c1ccccc1N(C)C + [CH]1CSc2ccsc2C1", "enthalpy_of_homolysis_ev": 3.697}
{"bond": "C-N", "radicals_formed": "[CH3] (methyl radical) + CN(C)c1ccccc1C([NH])NC1CSc2ccsc2C1", "enthalpy_of_homolysis_ev": 3.572}
{"bond": "C-H", "radicals_formed": "CNC(NC1[CH]c2sccc2SC1)c1ccccc1N(C)C + [H] (hydrogen atom)", "enthalpy_of_homolysis_ev": 3.559}
{"bond": "C-H", "radicals_formed": "CN[C](NC1CSc2ccsc2C1)c1ccccc1N(C)C + [H] (hydrogen atom)", "enthalpy_of_homolysis_ev": 3.464}
{"bond": "C-N", "radicals_formed": "CN[CH]c1ccccc1N(C)C + [NH]C1CSc2ccsc2C1", "enthalpy_of_homolysis_ev": 2.980}
{"bond": "C-N", "radicals_formed": "C[N]c1ccccc1C(NC)NC1CSc2ccsc2C1 + [CH3] (methyl radical)", "enthalpy_of_homolysis_ev": 2.950}
{"bond": "C-N", "radicals_formed": "C[NH] + CN(C)c1ccccc1[CH]NC1CSc2ccsc2C1", "enthalpy_of_homolysis_ev": 2.899}

## CNC(NO)[Si](C)(C)c1cc(C)cc(NC(=O)C2CCCC2)c1

{"bond": "C-H", "radicals_formed": "CNC(NO)[Si](C)(C)c1cc(C)[c]c(NC(=O)C2CCCC2)c1 + [H] (hydrogen atom)", "enthalpy_of_homolysis_ev": 4.900}
{"bond": "C-H", "radicals_formed": "CNC(NO)[Si](C)(C)c1[c]c(NC(=O)C2CCCC2)cc(C)c1 + [H] (hydrogen atom)", "enthalpy_of_homolysis_ev": 4.826}
{"bond": "C-H", "radicals_formed": "CNC(NO)[Si](C)(C)c1[c]c(C)cc(NC(=O)C2CCCC2)c1 + [H] (hydrogen atom)", "enthalpy_of_homolysis_ev": 4.793}
{"bond": "C-N", "radicals_formed": "CNC(NO)[Si](C)(C)c1c[c]cc(C)c1 + [NH]C(=O)C1CCCC1", "enthalpy_of_homolysis_ev": 4.785}
{"bond": "C-Si", "radicals_formed": "CNC(NO)[Si](C)C + Cc1c[c]cc(NC(=O)C2CCCC2)c1", "enthalpy_of_homolysis_ev": 4.504}
{"bond": "C-C", "radicals_formed": "CNC(NO)[Si](C)(C)c1c[c]cc(NC(=O)C2CCCC2)c1 + [CH3] (methyl radical)", "enthalpy_of_homolysis_ev": 4.428}
{"bond": "C-H", "radicals_formed": "[CH2][Si](C)(c1cc(C)cc(NC(=O)C2CCCC2)c1)C(NC)NO + [H] (hydrogen atom)", "enthalpy_of_homolysis_ev": 4.388}
{"bond": "C-H", "radicals_formed": "CNC(NO)[Si](C)(C)c1cc(C)cc(NC(=O)C2C[CH]CC2)c1 + [H] (hydrogen atom)", "enthalpy_of_homolysis_ev": 4.228}
{"bond": "C-H", "radicals_formed": "CNC(NO)[Si](C)(C)c1cc(C)cc(NC(=O)C2[CH]CCC2)c1 + [H] (hydrogen atom)", "enthalpy_of_homolysis_ev": 4.185}
{"bond": "N-H", "radicals_formed": "CNC(NO)[Si](C)(C)c1cc(C)cc([N]C(=O)C2CCCC2)c1 + [H] (hydrogen atom)", "enthalpy_of_homolysis_ev": 4.153}
{"bond": "C-H", "radicals_formed": "[CH2]NC(NO)[Si](C)(C)c1cc(C)cc(NC(=O)C2CCCC2)c1 + [H] (hydrogen atom)", "enthalpy_of_homolysis_ev": 4.102}
{"bond": "N-H", "radicals_formed": "C[N]C(NO)[Si](C)(C)c1cc(C)cc(NC(=O)C2CCCC2)c1 + [H] (hydrogen atom)", "enthalpy_of_homolysis_ev": 3.995}
{"bond": "C-H", "radicals_formed": "[CH2]c1cc(NC(=O)C2CCCC2)cc([Si](C)(C)C(NC)NO)c1 + [H] (hydrogen atom)", "enthalpy_of_homolysis_ev": 3.991}
{"bond": "C-Si", "radicals_formed": "CNC(NO)[Si](C)c1cc(C)cc(NC(=O)C2CCCC2)c1 + [CH3] (methyl radical)", "enthalpy_of_homolysis_ev": 3.983}
{"bond": "C-H", "radicals_formed": "CNC(NO)[Si](C)(C)c1cc(C)cc(NC(=O)[C]2CCCC2)c1 + [H] (hydrogen atom)", "enthalpy_of_homolysis_ev": 3.864}
{"bond": "C-H", "radicals_formed": "CN[C](NO)[Si](C)(C)c1cc(C)cc(NC(=O)C2CCCC2)c1 + [H] (hydrogen atom)", "enthalpy_of_homolysis_ev": 3.691}
{"bond": "C-C", "radicals_formed": "CNC(NO)[Si](C)(C)c1cc(C)cc(N[C]=O)c1 + [CH]1CCCC1", "enthalpy_of_homolysis_ev": 3.664}
{"bond": "C-N", "radicals_formed": "CNC(NO)[Si](C)(C)c1cc(C)cc([NH])c1 + O=[C]C1CCCC1", "enthalpy_of_homolysis_ev": 3.611}
{"bond": "N-H", "radicals_formed": "CNC([N]O)[Si](C)(C)c1cc(C)cc(NC(=O)C2CCCC2)c1 + [H] (hydrogen atom)", "enthalpy_of_homolysis_ev": 3.431}
{"bond": "C-Si", "radicals_formed": "CN[CH]NO + Cc1cc(NC(=O)C2CCCC2)cc([Si](C)C)c1", "enthalpy_of_homolysis_ev": 3.400}
{"bond": "C-N", "radicals_formed": "[CH3] (methyl radical) + Cc1cc(NC(=O)C2CCCC2)cc([Si](C)(C)C([NH])NO)c1", "enthalpy_of_homolysis_ev": 3.390}
{"bond": "C-N", "radicals_formed": "C[NH] + Cc1cc(NC(=O)C2CCCC2)cc([Si](C)(C)[CH]NO)c1", "enthalpy_of_homolysis_ev": 3.268}
{"bond": "O-H", "radicals_formed": "CNC(N[O])[Si](C)(C)c1cc(C)cc(NC(=O)C2CCCC2)c1 + [H] (hydrogen atom)", "enthalpy_of_homolysis_ev": 3.137}
{"bond": "N-O", "radicals_formed": "CNC([NH])[Si](C)(C)c1cc(C)cc(NC(=O)C2CCCC2)c1 + [OH] (hydroxyl radical)", "enthalpy_of_homolysis_ev": 2.543}
{"bond": "C-N", "radicals_formed": "CN[CH][Si](C)(C)c1cc(C)cc(NC(=O)C2CCCC2)c1 + [NH]O", "enthalpy_of_homolysis_ev": 2.519}